**Geometry and vibrations of C1CO[C@H]2OC[C@H]3CCC[C@]32C1, C10H16O2, calculated (isolated molecules, Å, at the energy minimum)**

Frequencies (harmonic, cm-1): 97, 168, 219, 224, 256, 309, 334, 378, 417, 443, 490, 551, 577, 603, 634, 734, 802, 828, 863, 870, 887, 898, 913, 943, 955, 999, 1011, 1025, 1039, 1068, 1078, 1083, 1112, 1142, 1153, 1174, 1187, 1208, 1223, 1246, 1260, 1262, 1290, 1312, 1317, 1327, 1340, 1343, 1364, 1364, 1372, 1381, 1398, 1416, 1443, 1483, 1492, 1497, 1500, 1510, 1513, 1524, 2863, 2990, 3021, 3024, 3033, 3034, 3045, 3056, 3075, 3079, 3087, 3094, 3105, 3112, 3115, 3123
Zero-point energy: 662 kJ/mol
Entropy at 298.15 K (vibrations below 60 cm^-1 counted as 60): 392.4 J/(mol K)
Rotational constants (GHz): 1.649, 0.903, 0.755

28
C1CO[C@H]2OC[C@H]3CCC[C@]32C1 C10H16O2
C 2.1313 1.7524 -0.5022
H -3.1269 -0.3809 -1.0871
H 2.3831 2.6952 -0.9805
C -1.8771 -1.5915 0.2538
C -1.0579 0.3368 -0.9186
H 2.9697 1.4544 0.1396
C -0.7577 -0.3401 2.1811
H 1.5147 0.4091 1.4486
C 0.6306 0.8263 0.9248
H 1.0239 -1.3340 -1.6867
H -1.0723 1.4252 -0.9303
H -1.7897 -0.3280 2.5244
H -2.7298 0.3796 0.4497
C 0.1118 -0.2094 -0.0600
H -0.1165 -0.6877 2.9958
H 2.0665 -1.0892 -0.2866
H 0.0758 -2.0736 1.1328
H 1.1598 1.0470 -2.2805
H -1.7015 -2.3194 -0.5421
O -0.4020 1.0072 1.8467
C -2.3428 -0.2647 -0.3406
H 2.8022 0.4598 -2.0679
H -0.9247 -0.0034 -1.9485
H -2.5865 -2.0299 0.9564
C -0.5532 -1.2122 0.9089
C 1.8674 0.6648 -1.5431
O 0.9979 2.0234 0.3249
C 1.3038 -0.6172 -0.9128